Vibrations, calculated (isolated molecules, harmonic)

F[C@@H]1C[C@@H]1c1ccc(C(F)(F)F)cc1, C10H8F4

Harmonic vibrations (cm^-1): 5, 43, 73, 118, 154, 193, 257, 293, 333, 393, 409, 416, 466, 498, 550, 584, 604, 640, 662, 733, 765, 778, 804, 840, 853, 864, 972, 980, 990, 1013, 1037, 1055, 1076, 1095, 1132, 1136, 1176, 1180, 1203, 1212, 1216, 1253, 1332, 1349, 1360, 1395, 1414, 1452, 1498, 1566, 1627, 1670, 3151, 3169, 3183, 3196, 3205, 3208, 3220, 3248
Zero-point energy: 420.5 kJ/mol
Entropy at 298.15 K (vibrations below 60 cm^-1 counted as 60): 452.5 J/(mol K)
Rotational constants (GHz): 1.883, 0.309, 0.292

CC[C@@H]1CC[C@@H](NCc2cccnc2)C[C@@H]1CN, C15H25N3

Harmonic vibrations (cm^-1): 18, 35, 50, 59, 84, 100, 124, 148, 183, 208, 224, 239, 253, 276, 295, 326, 351, 360, 394, 406, 413, 444, 470, 510, 562, 600, 613, 635, 688, 727, 752, 777, 791, 799, 828, 837, 844, 866, 893, 917, 953, 955, 969, 982, 990, 1003, 1023, 1036, 1042, 1043, 1056, 1060, 1077, 1086, 1095, 1112, 1126, 1137, 1160, 1179, 1183, 1206, 1214, 1240, 1249, 1254, 1267, 1291, 1306, 1315, 1323, 1333, 1343, 1355, 1365, 1370, 1377, 1386, 1389, 1404, 1414, 1416, 1421, 1430, 1459, 1483, 1484, 1491, 1492, 1504, 1509, 1511, 1517, 1518, 1521, 1624, 1641, 1658, 2927, 2959, 2970, 2994, 3007, 3030, 3031, 3034, 3039, 3054, 3058, 3062, 3072, 3078, 3084, 3094, 3107, 3116, 3168, 3174, 3176, 3205, 3500, 3534, 3587
Zero-point energy: 1019.9 kJ/mol
Entropy at 298.15 K (vibrations below 60 cm^-1 counted as 60): 563.8 J/(mol K)
Rotational constants (GHz): 0.674, 0.236, 0.207

CC[C@@H]1CC[C@@H](NCc2cccnc2)C[C@H]1CN, C15H25N3

Harmonic vibrations (cm^-1): 20, 23, 39, 70, 72, 93, 109, 127, 161, 188, 226, 229, 244, 256, 274, 305, 334, 363, 399, 406, 413, 427, 463, 498, 506, 571, 614, 629, 662, 727, 764, 792, 799, 816, 843, 848, 861, 894, 907, 943, 946, 971, 977, 989, 996, 1006, 1007, 1034, 1046, 1048, 1059, 1075, 1088, 1096, 1120, 1126, 1132, 1152, 1170, 1187, 1198, 1204, 1214, 1243, 1252, 1256, 1268, 1276, 1290, 1304, 1315, 1328, 1340, 1350, 1362, 1370, 1378, 1383, 1392, 1404, 1409, 1414, 1419, 1428, 1460, 1486, 1491, 1493, 1504, 1504, 1508, 1514, 1518, 1520, 1525, 1621, 1643, 1660, 2910, 2956, 2970, 2985, 3002, 3009, 3014, 3018, 3027, 3036, 3056, 3064, 3068, 3075, 3085, 3090, 3108, 3120, 3154, 3173, 3190, 3208, 3495, 3508, 3590
Zero-point energy: 1018.6 kJ/mol
Entropy at 298.15 K (vibrations below 60 cm^-1 counted as 60): 573.4 J/(mol K)
Rotational constants (GHz): 1.053, 0.146, 0.138

CC[C@@H]1CC[C@H](NCc2cccnc2)C[C@@H]1CN, C15H25N3

Harmonic vibrations (cm^-1): 14, 22, 38, 65, 69, 92, 104, 158, 163, 204, 215, 232, 240, 248, 292, 324, 340, 352, 374, 407, 429, 455, 463, 516, 526, 551, 609, 632, 657, 727, 749, 783, 813, 816, 824, 843, 855, 884, 916, 946, 950, 966, 968, 992, 1003, 1008, 1020, 1036, 1039, 1045, 1060, 1072, 1079, 1099, 1108, 1118, 1133, 1144, 1167, 1172, 1198, 1208, 1217, 1235, 1252, 1254, 1269, 1284, 1299, 1302, 1312, 1329, 1334, 1357, 1366, 1373, 1378, 1380, 1395, 1402, 1411, 1416, 1421, 1431, 1458, 1486, 1494, 1496, 1502, 1507, 1510, 1514, 1521, 1522, 1526, 1625, 1644, 1658, 2903, 2948, 2968, 2978, 3018, 3022, 3025, 3034, 3038, 3045, 3063, 3067, 3069, 3076, 3082, 3087, 3108, 3115, 3165, 3172, 3177, 3207, 3498, 3499, 3586
Zero-point energy: 1019.0 kJ/mol
Entropy at 298.15 K (vibrations below 60 cm^-1 counted as 60): 572.0 J/(mol K)
Rotational constants (GHz): 0.930, 0.153, 0.146

CC[C@@H]1CC[C@H](NCc2cccnc2)C[C@H]1CN, C15H25N3

Harmonic vibrations (cm^-1): 16, 19, 28, 63, 79, 94, 107, 147, 172, 202, 211, 225, 248, 266, 268, 323, 336, 347, 398, 410, 413, 429, 468, 508, 522, 588, 616, 620, 646, 726, 769, 778, 812, 817, 833, 851, 858, 874, 906, 949, 950, 965, 969, 986, 994, 1002, 1012, 1035, 1045, 1054, 1060, 1069, 1082, 1095, 1107, 1124, 1133, 1153, 1172, 1178, 1194, 1204, 1214, 1237, 1240, 1251, 1253, 1282, 1292, 1306, 1316, 1333, 1334, 1353, 1367, 1370, 1372, 1381, 1385, 1399, 1404, 1409, 1418, 1429, 1458, 1488, 1493, 1498, 1500, 1506, 1512, 1512, 1513, 1518, 1520, 1625, 1644, 1657, 2933, 2953, 2981, 2988, 2998, 3020, 3025, 3025, 3034, 3040, 3049, 3059, 3072, 3076, 3082, 3108, 3108, 3114, 3164, 3171, 3176, 3206, 3498, 3500, 3587
Zero-point energy: 1018.5 kJ/mol
Entropy at 298.15 K (vibrations below 60 cm^-1 counted as 60): 571.0 J/(mol K)
Rotational constants (GHz): 0.768, 0.178, 0.165

Nc1ccc([C@@H](C=O)COC(F)(F)F)cc1, C10H10F3NO2

Harmonic vibrations (cm^-1): 15, 29, 32, 67, 92, 103, 138, 198, 204, 231, 284, 292, 333, 397, 415, 438, 442, 448, 516, 544, 597, 615, 626, 648, 685, 713, 741, 748, 830, 837, 850, 894, 905, 952, 973, 1020, 1035, 1043, 1095, 1098, 1145, 1150, 1192, 1202, 1219, 1254, 1268, 1294, 1310, 1315, 1333, 1354, 1366, 1416, 1444, 1475, 1520, 1560, 1634, 1658, 1676, 1770, 2951, 3041, 3076, 3136, 3164, 3172, 3183, 3189, 3570, 3673
Zero-point energy: 507.4 kJ/mol
Entropy at 298.15 K (vibrations below 60 cm^-1 counted as 60): 515.9 J/(mol K)
Rotational constants (GHz): 0.703, 0.317, 0.251